Boat cut from lithium fluoride, Li16F16, heated, 1.5 ps at each temperature, calculated:

| temperature (K) | bonds left from before heating | pieces | outcome |
| --- | --- | --- | --- |
| 300 | 96% | 1 | bends but holds |
| 700 | 91% | 1 | bends but holds |
| 1100 | 72% | 1 | rearranges |
| 1600 | 45% | 1 | loses its order |
| 2200 | 24% | 1 | loses its order |

Relaxed (Å):
Li (-1.90, -1.48, 3.80); Li (-1.70, -1.48, 0.47); F (-2.50, -1.25, 2.12); F (-1.56, 0.28, 0.07); Li (-1.92, 0.40, 1.79); F (0.09, -1.83, 0.54); Li (0.27, -1.82, 2.41); F (-0.54, -2.63, 3.76); Li (0.28, -3.15, 5.24); F (-0.44, -2.38, 6.72); Li (0.20, 0.15, 0.50); F (-0.19, 0.21, 2.36); Li (0.02, 0.68, 4.07); F (-1.40, -0.08, 4.88); Li (-0.67, -0.65, 6.40); Li (1.93, -1.69, 0.55); F (2.05, -1.72, 2.46); F (2.01, -2.95, 5.76); Li (1.28, -1.93, 7.03); F (2.01, 0.26, 0.56); Li (2.27, 0.19, 2.54); F (1.75, 0.98, 4.11); Li (2.38, 0.38, 5.65); F (1.05, -0.17, 6.72); F (3.71, -1.86, 0.31); Li (3.85, -2.07, 2.12); F (4.66, -2.38, 3.66); Li (3.49, -2.34, 5.01); Li (3.80, -0.10, 0.56); F (4.16, 0.03, 2.32); Li (4.75, -0.58, 3.91); F (3.84, -0.58, 5.45)


Boat cut from silicon carbide, C9H24Si8, heated, 1.5 ps at each temperature:

temperature (K)  bonds left from before heating  pieces  outcome
300              100%                            1       holds its shape
700              100%                            1       holds its shape
1100             100%                            1       holds its shape
1600             100%                            1       holds its shape
2200             100%                            1       holds its shape


Starfish cut from table salt, Na18Cl18:

Root-mean-square spreads of the atoms along three axes (Å): as cut 4.2 × 3.6 × 1.4, relaxed 3.6 × 2.5 × 2.0

Energy released: 15.2 eV, ±2%


Table cut from copper, Cu32:

Root-mean-square spreads of the atoms along three axes (Å): as cut 3.6 × 2.7 × 2.5, relaxed 2.4 × 1.9 × 1.6

Energy released: 27.1 eV, error not measured